**Enthalpies of homolysis of CC(O)c1ccco1, calculated (gas phase, 298.15 K, ±0.5 kcal/mol)**

| bond | radicals formed | enthalpy of homolysis (kcal/mol) |
| --- | --- | --- |
| C-H | CC(O)c1[c]cco1 + [H] (hydrogen atom) | 120.0 |
| C-H | CC(O)c1c[c]co1 + [H] (hydrogen atom) | 119.8 |
| C-H | CC(O)c1cc[c]o1 + [H] (hydrogen atom) | 119.8 |
| C-C | C[CH]O + [c]1ccco1 | 107.7 |
| O-H | CC([O])c1ccco1 + [H] (hydrogen atom) | 107.2 |
| C-H | [CH2]C(O)c1ccco1 + [H] (hydrogen atom) | 103.4 |
| C-O | C[CH]c1ccco1 + [OH] (hydroxyl radical) | 80.0 |
| C-H | C[C](O)c1ccco1 + [H] (hydrogen atom) | 79.7 |
| C-C | [CH3] (methyl radical) + O[CH]c1ccco1 | 73.3 |